Geometry, calculated (gas phase, Å, at the energy minimum)

O=C1CC[C@H]([N+](=O)[O-])C[C@@H]1O, C6H9NO4:

Rotational constants (GHz): 2.196, 0.702, 0.606

20
O=C1CC[C@H]([N+](=O)[O-])C[C@@H]1O C6H9NO4
H 2.04 0.46 0.81
H -2.67 -0.21 -0.63
C 0.79 -0.29 -0.80
H 0.18 2.05 0.47
H -0.72 -1.75 -0.41
O 2.59 -1.00 -2.09
H -0.76 -1.11 -2.05
O 1.76 -2.39 -0.65
C -1.66 0.19 -0.58
H 0.98 0.56 -1.45
C 1.03 0.08 0.66
H -0.67 1.36 2.85
O 0.20 1.48 2.44
C -1.38 0.67 0.82
H 0.90 -0.80 1.28
C 0.03 1.15 1.09
C -0.61 -0.84 -1.01
H -1.60 1.06 -1.24
N 1.80 -1.31 -1.22
O -2.20 0.65 1.72

O=C1CC[C@H]([N+](=O)[O-])C[C@H]1S, C6H9NO3S:

Rotational constants (GHz): 1.643, 0.704, 0.561

20
O=C1CC[C@H]([N+](=O)[O-])C[C@H]1S C6H9NO3S
H 1.55 -0.81 -3.04
H -0.17 2.15 0.12
H -0.21 1.74 1.83
O -1.36 -0.21 2.78
S 0.56 -1.64 -2.69
N -1.26 -0.67 1.66
H 0.52 -1.76 -0.31
H 2.10 1.41 0.83
H -1.17 0.42 -1.59
H -2.15 0.83 0.58
C 1.45 0.09 -0.70
C -0.08 1.33 0.83
C -1.01 -0.34 -0.82
C -1.19 0.34 0.53
O -1.23 -1.86 1.39
O 2.30 0.46 -1.48
C 1.30 0.69 0.68
H -1.76 -1.11 -0.96
C 0.39 -0.95 -1.03
H 1.42 -0.11 1.42

O=C1CC[C@H]([N+](=O)[O-])C[C@@H]1S, C6H9NO3S:

Rotational constants (GHz): 1.667, 0.596, 0.490

20
O=C1CC[C@H]([N+](=O)[O-])C[C@@H]1S C6H9NO3S
H -0.75 1.71 0.21
O 0.27 2.92 1.92
C 0.35 0.01 -1.72
O 0.06 -2.36 -1.59
H -1.13 -3.37 -0.13
H 1.39 1.78 -1.04
S -1.84 -2.59 0.70
H -1.11 -0.04 1.93
H -0.46 0.59 -2.16
H -2.00 -0.45 -0.35
H 1.91 0.29 -0.25
H 0.41 -0.81 1.48
C 1.04 0.83 -0.63
C 0.08 1.07 0.51
C -0.43 -0.24 1.10
C -1.16 -1.05 0.02
H 1.05 -0.25 -2.52
C -0.22 -1.27 -1.16
O 1.77 1.36 2.08
N 0.76 1.85 1.60